## Bond lengths and angles of C#C[C@]1(C)CC[C@]2(O[C@H](C)C(=O)[C@@]3(SC)C[C@@H](N)C3)CCO[C@H]21, computed (gas phase, atoms numbered as in the SMILES, hydrogens last)

| bond | length (Å) |
| --- | --- |
| C1#C2 | 1.206 |
| C2-C3 | 1.467 |
| C3-C4 | 1.530 |
| C3-C5 | 1.579 |
| C5-C6 | 1.551 |
| C6-C7 | 1.522 |
| C7-O8 | 1.430 |
| O8-C9 | 1.412 |
| C9-C10 | 1.518 |
| C9-C11 | 1.534 |
| C11=O12 | 1.212 |
| C11-C13 | 1.510 |
| C13-S14 | 1.812 |
| S14-C15 | 1.801 |
| C13-C16 | 1.551 |
| C16-C17 | 1.543 |
| C17-N18 | 1.453 |
| C17-C19 | 1.540 |
| C7-C20 | 1.522 |
| C20-C21 | 1.556 |
| C21-O22 | 1.442 |
| O22-C23 | 1.403 |
| C23-C3 | 1.535 |
| C23-C7 | 1.519 |
| C19-C13 | 1.542 |

| angle | value (degrees) |
| --- | --- |
| C1-C2-C3 | 179.6 |
| C2-C3-C4 | 108.9 |
| C2-C3-C5 | 110.7 |
| C2-C3-C23 | 110.1 |
| C4-C3-C5 | 112.6 |
| C4-C3-C23 | 114.2 |
| C5-C3-C23 | 100.1 |
| C3-C5-C6 | 107.6 |
| C5-C6-C7 | 101.4 |
| C6-C7-O8 | 111.6 |
| C6-C7-C20 | 128.2 |
| C6-C7-C23 | 99.3 |
| O8-C7-C20 | 109.5 |
| O8-C7-C23 | 106.3 |